Bond dissociation enthalpies of CC(CC(F)(F)F)N(C)C (calculated, gas phase, 298.15 K, ±2 kJ/mol):

bond	radicals formed	bond dissociation enthalpy (kJ/mol)
C-F	CC(C[C](F)F)N(C)C + fluorine atom, [F]	530
C-H	[CH2]C(CC(F)(F)F)N(C)C + hydrogen atom, [H]	424
C-H	CC([CH]C(F)(F)F)N(C)C + hydrogen atom, [H]	422
C-C	[CH2]C(C)N(C)C + F[C](F)F	419
C-H	[CH2]N(C)C(C)CC(F)(F)F + hydrogen atom, [H]	382
C-H	C[C](CC(F)(F)F)N(C)C + hydrogen atom, [H]	379
C-C	C[CH]N(C)C + [CH2]C(F)(F)F	346
C-C	methyl radical, [CH3] + CN(C)[CH]CC(F)(F)F	332
C-N	C[N]C(C)CC(F)(F)F + methyl radical, [CH3]	319
C-N	C[CH]CC(F)(F)F + C[N]C	319